Enthalpies of isomers of C7H8N2, calculated (isolated molecules, 298.15 K, ±0.19 kcal/mol)

isomer	enthalpy above the lowest of these (kcal/mol)
C#C[C@H]1CC[C@H](C#N)N1	0.0
C#C[C@H]1CC[C@@H](C#N)N1	0.0